Relaxed molecules, computed positions (Å). Atoms in the order of the SMILES, hydrogens last

18
C4H9ClN2OS
C -1.712 -1.754 0.096
O -0.897 -1.194 -0.924
C -1.186 0.159 -1.175
N -0.906 1.017 -0.054
C 0.342 1.280 0.425
S 0.620 2.521 1.483
N 1.299 0.435 -0.061
C 2.626 0.446 0.437
Cl 2.818 -0.580 1.910
H -1.546 -1.256 1.051
H -2.767 -1.676 -0.176
H -1.435 -2.799 0.177
H -0.567 0.424 -2.032
H -2.241 0.293 -1.426
H -1.618 1.638 0.288
H 0.965 -0.441 -0.439
H 2.899 1.454 0.724
H 3.304 0.033 -0.300

Bonds of each atom but hydrogen, with their lengths:
C1: O2 1.421, H10 1.090, H11 1.092, H12 1.084
O2: C1 1.421, C3 1.406
C3: O2 1.406, N4 1.439, H13 1.090, H14 1.093
N4: C3 1.439, C5 1.362, H15 1.005
C5: N4 1.362, S6 1.654, N7 1.366
S6: C5 1.654
N7: C5 1.366, C8 1.417, H16 1.011
C8: N7 1.417, Cl9 1.805, H17 1.083, H18 1.083
Cl9: C8 1.805

Double bond: C5=S6

SMILES: COCNC(=S)NCCl


24
C12H11N
C -0.987 3.398 1.117
C -1.114 2.570 0.251
C -1.285 1.546 -0.776
C -1.944 0.278 -0.204
C -2.212 -0.662 -1.298
N -2.419 -1.407 -2.159
C -1.109 -0.391 0.906
C 0.288 -0.751 0.477
C 1.356 0.093 0.782
C 2.647 -0.217 0.366
C 2.883 -1.376 -0.364
C 1.825 -2.225 -0.671
C 0.536 -1.916 -0.250
H -0.872 4.138 1.870
H -1.901 1.939 -1.584
H -0.316 1.285 -1.203
H -2.911 0.554 0.220
H -1.641 -1.280 1.244
H -1.068 0.308 1.740
H 1.173 0.997 1.347
H 3.464 0.446 0.612
H 3.885 -1.619 -0.690
H 2.002 -3.129 -1.235
H -0.281 -2.580 -0.494

Bonds of each atom but hydrogen, with their lengths:
C1: C2 1.205, H14 1.062
C2: C1 1.205, C3 1.460
C3: C2 1.460, C4 1.539, H15 1.089, H16 1.091
C4: C3 1.539, C5 1.467, C7 1.542, H17 1.091
C5: C4 1.467, N6 1.157
N6: C5 1.157
C7: C4 1.542, C8 1.505, H18 1.090, H19 1.089
C8: C7 1.505, C9 1.395, C13 1.395
C9: C8 1.395, C10 1.391, H20 1.082
C10: C9 1.391, C11 1.390, H21 1.081
C11: C10 1.390, C12 1.391, H22 1.081
C12: C11 1.391, C13 1.391, H23 1.080
C13: C8 1.395, C12 1.391, H24 1.081

Triple bonds: C1#C2, C5#N6
Aromatic bonds: C8:C9, C8:C13, C9:C10, C10:C11, C11:C12, C12:C13

SMILES: C#CC[C@@H](C#N)Cc1ccccc1